# Reaction enthalpies from bond strengths, computed (gas phase, 298.15 K, bond dissociation enthalpies in kcal/mol, ±0.5 kcal/mol)

NCc1ccc(S)c(C(F)(F)F)c1 + [H][H] -> FC(F)(F)c1ccccc1S + CN
Broken: C-C in NCc1ccc(S)c(C(F)(F)F)c1 96.8, H-H in [H][H] 104.1
Formed: C-H in FC(F)(F)c1ccccc1S 114.0, C-H in CN 92.7
ΔH = 200.9 - 206.7 = -5.8 kcal/mol

CC(CCCl)C(N)=O + S -> CC(CCS)C(N)=O + Cl
Broken: C-Cl in CC(CCCl)C(N)=O 86.7, S-H in S 90.9
Formed: C-S in CC(CCS)C(N)=O 76.4, Cl-H in Cl 103.0
ΔH = 177.6 - 179.4 = -1.8 kcal/mol